Computed enthalpies of isomers (gas phase, 298.15 K):

C4H5NO5 (±1.9 kJ/mol):

isomer: relative enthalpy (kJ/mol)
O=CCOC(=O)C[N+](=O)[O-]: 0.0
COCC(=O)C(=O)[N+](=O)[O-]: 100.8

C17H20N2O3 (±1.3 kJ/mol):

C=C[C@@H]1C[C@@H]([C@@H](O)c2cccc(Cc3nnc(O)o3)c2)[C@@H]1C: 0.0
C=C[C@@H]1C[C@@H]([C@H](O)c2cccc(Cc3nnc(O)o3)c2)[C@@H]1C: 1.1
C=C[C@@H]1C[C@@H]([C@H](O)c2cccc(Cc3nnc(O)o3)c2)[C@H]1C: 2.3
C=C[C@@H]1C[C@H]([C@@H](O)c2cccc(Cc3nnc(O)o3)c2)[C@@H]1C: 6.3

C13H17NO2 (±3 kJ/mol):

Nc1ccc([C@@H]2CC[C@H](CC(=O)O)C2)cc1: 0.0
CN(C)COC(=O)/C=C/Cc1ccccc1: 146.9
CN(C)COC(=O)c1cccc(C2CC2)c1: 167.0

C5H8N2O3 (±0.8 kJ/mol):

C=C[C@@H](O/C=C\N)[N+](=O)[O-]: 0.0
C=C[C@@H](O/C=C/N)[N+](=O)[O-]: 14.9